# Conformers of COC(=O)COC(=O)NCCc1ccccc1, computed (isolated molecules, atoms numbered as in the SMILES, hydrogens last, ±0.004 eV)

| conformer | shape | energy above the lowest (eV) |
| --- | --- | --- |
| 1 | C1-O2-C3-O4 4°; O2-C3-C5-O6 13°; C3-C5-O6-C7 69°; C5-O6-C7-O8 3°; O6-C7-N9-C10 166° | 0.000 |
| 2 | C1-O2-C3-O4 -1°; O2-C3-C5-O6 -173°; C3-C5-O6-C7 71°; C5-O6-C7-O8 8°; O6-C7-N9-C10 -172° | 0.035 |
| 3 | C1-O2-C3-O4 1°; O2-C3-C5-O6 178°; C3-C5-O6-C7 -73°; C5-O6-C7-O8 -9°; O6-C7-N9-C10 -171° | 0.039 |
| 4 | C1-O2-C3-O4 4°; O2-C3-C5-O6 16°; C3-C5-O6-C7 67°; C5-O6-C7-O8 3°; O6-C7-N9-C10 -170° | 0.055 |
| 5 | C1-O2-C3-O4 1°; O2-C3-C5-O6 176°; C3-C5-O6-C7 -73°; C5-O6-C7-O8 -7°; O6-C7-N9-C10 177° | 0.061 |